Vibrations, calculated (gas phase, harmonic):

**c1cc2nscc2c2c1CCCCC2, C12H13NS**

Harmonic vibrations (cm^-1): 66, 92, 170, 191, 214, 258, 296, 335, 356, 380, 446, 466, 477, 495, 545, 583, 594, 658, 725, 742, 753, 800, 802, 824, 847, 864, 866, 896, 908, 941, 976, 979, 994, 1045, 1081, 1099, 1119, 1159, 1177, 1205, 1210, 1240, 1255, 1292, 1298, 1310, 1339, 1370, 1380, 1390, 1394, 1399, 1404, 1462, 1487, 1488, 1489, 1498, 1504, 1541, 1572, 1656, 3012, 3016, 3019, 3026, 3027, 3066, 3071, 3076, 3082, 3093, 3172, 3214, 3247
Zero-point energy: 140.9 kcal/mol
Entropy at 298.15 K (vibrations below 60 cm^-1 counted as 60): 430.6 J/(mol K)
Rotational constants (GHz): 1.334, 0.428, 0.340

**c1cc2occc2nn1, C6H4N2O**

Harmonic vibrations (cm^-1): 226, 243, 397, 428, 559, 589, 626, 641, 767, 789, 812, 849, 887, 894, 919, 974, 1030, 1044, 1124, 1150, 1205, 1212, 1319, 1351, 1445, 1455, 1578, 1594, 1662, 3202, 3227, 3274, 3293
Zero-point energy: 58.3 kcal/mol
Entropy at 298.15 K (vibrations below 60 cm^-1 counted as 60): 323.8 J/(mol K)
Rotational constants (GHz): 4.090, 1.739, 1.220

**c1cc2oncc2c2c1CCCCCC2, C13H15NO**

Harmonic vibrations (cm^-1): 66, 90, 132, 189, 223, 224, 274, 290, 310, 367, 400, 436, 454, 479, 505, 534, 608, 628, 657, 673, 732, 768, 778, 811, 832, 835, 885, 886, 900, 907, 912, 955, 966, 973, 1019, 1034, 1061, 1080, 1118, 1134, 1158, 1171, 1193, 1204, 1224, 1266, 1276, 1284, 1294, 1314, 1318, 1357, 1370, 1375, 1388, 1388, 1399, 1400, 1464, 1484, 1488, 1491, 1494, 1498, 1502, 1518, 1558, 1650, 1658, 3017, 3020, 3023, 3034, 3041, 3052, 3062, 3068, 3071, 3081, 3084, 3100, 3172, 3222, 3246
Zero-point energy: 161.0 kcal/mol
Entropy at 298.15 K (vibrations below 60 cm^-1 counted as 60): 441.2 J/(mol K)
Rotational constants (GHz): 1.125, 0.479, 0.377

**c1cc2scnc2nn1, C5H3N3S**

Harmonic vibrations (cm^-1): 186, 218, 378, 399, 500, 512, 567, 629, 673, 737, 787, 819, 848, 868, 893, 981, 1061, 1101, 1156, 1199, 1245, 1323, 1395, 1437, 1522, 1563, 1598, 3201, 3217, 3223
Zero-point energy: 48.9 kcal/mol
Entropy at 298.15 K (vibrations below 60 cm^-1 counted as 60): 333.6 J/(mol K)
Rotational constants (GHz): 3.318, 1.383, 0.976

**c1cc2sncc2c2c1CCCC2, C11H11NS**

Harmonic vibrations (cm^-1): 80, 108, 167, 214, 230, 299, 323, 361, 430, 448, 484, 510, 534, 558, 603, 642, 675, 744, 748, 808, 825, 841, 869, 896, 902, 920, 929, 973, 993, 1067, 1091, 1108, 1160, 1162, 1189, 1209, 1229, 1246, 1280, 1296, 1314, 1370, 1373, 1374, 1384, 1395, 1442, 1458, 1480, 1486, 1497, 1506, 1527, 1605, 1641, 3016, 3017, 3027, 3033, 3069, 3070, 3088, 3090, 3169, 3197, 3202
Zero-point energy: 122.9 kcal/mol
Entropy at 298.15 K (vibrations below 60 cm^-1 counted as 60): 411.0 J/(mol K)
Rotational constants (GHz): 1.666, 0.505, 0.394

**c1cc2sncc2cc1OCN1CCC[C@H]2CCCCC[C@H]2CC1, C20H28N2OS**

Harmonic vibrations (cm^-1): 15, 18, 43, 50, 79, 116, 121, 139, 156, 210, 212, 222, 237, 243, 262, 292, 307, 324, 338, 348, 363, 379, 408, 418, 428, 434, 447, 497, 500, 516, 530, 546, 553, 580, 604, 639, 662, 705, 717, 733, 758, 784, 785, 825, 827, 834, 837, 845, 862, 870, 890, 898, 915, 956, 958, 964, 968, 971, 999, 1022, 1033, 1050, 1055, 1068, 1083, 1090, 1096, 1108, 1120, 1123, 1144, 1153, 1165, 1180, 1188, 1197, 1212, 1230, 1243, 1245, 1253, 1263, 1272, 1275, 1285, 1297, 1312, 1322, 1329, 1334, 1343, 1363, 1366, 1374, 1377, 1379, 1383, 1390, 1392, 1396, 1399, 1404, 1412, 1417, 1427, 1434, 1450, 1468, 1480, 1485, 1487, 1490, 1492, 1493, 1499, 1502, 1508, 1523, 1528, 1534, 1602, 1652, 2934, 2990, 2993, 3000, 3011, 3012, 3012, 3019, 3020, 3022, 3025, 3032, 3046, 3049, 3050, 3058, 3059, 3060, 3064, 3065, 3067, 3070, 3070, 3082, 3188, 3193, 3208, 3215
Zero-point energy: 285.8 kcal/mol
Entropy at 298.15 K (vibrations below 60 cm^-1 counted as 60): 615.8 J/(mol K)
Rotational constants (GHz): 0.276, 0.198, 0.144